Computed conformers of COCCC(=O)[C@H](O)c1ccc(OC)cc1 (isolated molecules, atoms numbered as in the SMILES, hydrogens last, machine-learned potential, ±0.1 kcal/mol):

| conformer | shape | ΔE (kcal/mol) |
| --- | --- | --- |
| 1 | C1-O2-C3-C4 176°; O2-C3-C4-C5 -62°; C3-C4-C5-O6 -69°; C4-C5-C7-O8 -176°; C5-C7-O8-H25 3°; hydrogen bond O8-H···O6 1.98 Å | 0.00 |
| 2 | C1-O2-C3-C4 178°; O2-C3-C4-C5 -63°; C3-C4-C5-O6 -68°; C4-C5-C7-O8 -176°; C5-C7-O8-H25 2°; hydrogen bond O8-H···O6 1.98 Å | 0.02 |
| 3 | C1-O2-C3-C4 -179°; O2-C3-C4-C5 -180°; C3-C4-C5-O6 -6°; C4-C5-C7-O8 -180°; C5-C7-O8-H25 4°; hydrogen bond O8-H···O6 1.96 Å | 0.71 |
| 4 | C1-O2-C3-C4 -179°; O2-C3-C4-C5 -180°; C3-C4-C5-O6 -14°; C4-C5-C7-O8 178°; C5-C7-O8-H25 5°; hydrogen bond O8-H···O6 1.96 Å | 0.74 |
| 5 | C1-O2-C3-C4 -174°; O2-C3-C4-C5 68°; C3-C4-C5-O6 33°; C4-C5-C7-O8 -174°; C5-C7-O8-H25 -1°; hydrogen bond O8-H···O6 1.97 Å | 0.84 |